Geometry of CC(=O)NCC(=O)N(C)CC#N, C7H11N3O2, computed (isolated molecules, Å, at the energy minimum)

Rotational constants (GHz): 2.303, 0.385, 0.361

23
CC(=O)NCC(=O)N(C)CC#N C7H11N3O2
H 1.4509 3.7453 -1.3907
C -0.3695 -2.4454 0.7543
N -3.1442 -1.5707 3.0946
H 1.1779 -0.1666 0.7483
C 2.3980 3.2191 -1.2990
N -1.2363 -1.3867 0.2676
H 3.0317 3.7359 -0.5825
H -0.2846 -2.4231 1.8423
H -0.7887 -3.4055 0.4580
C -2.6523 -1.5463 0.5134
H 0.1645 1.9686 -0.7834
O -1.5646 0.7676 -0.3474
H -2.9981 -2.4882 0.0886
H 1.1226 -0.6876 -0.9228
C -2.9516 -1.5463 1.9553
H 0.6185 -2.3608 0.3170
C 0.7033 0.0317 -0.2158
H -3.1764 -0.7217 0.0378
O 3.1871 1.0436 -0.6782
C -0.7976 -0.1493 -0.1019
C 2.2364 1.7897 -0.8500
N 0.9640 1.3732 -0.6465
H 2.9090 3.2238 -2.2588